Conformers, computed (isolated molecules, atoms numbered as in the SMILES, hydrogens last, ±0.1 kcal/mol):

CCC[C@@]1(C#N)CCCCO[C@H]1/N=N/[C@@](C)(CO)c1nnon1

conformer	shape	ΔE (kcal/mol)
1	C1-C2-C3-C4 177°; C2-C3-C4-C5 -64°; O11-C12-N13-N14 -138°; N13-N14-C15-C16 128°; N14-C15-C17-O18 60°; hydrogen bond O18-H···N23 2.20 Å	0.00
2	C1-C2-C3-C4 -176°; C2-C3-C4-C5 -46°; O11-C12-N13-N14 -123°; N13-N14-C15-C16 133°; N14-C15-C17-O18 -175°	1.86
3	C1-C2-C3-C4 180°; C2-C3-C4-C5 171°; O11-C12-N13-N14 -135°; N13-N14-C15-C16 -17°; N14-C15-C17-O18 176°; hydrogen bond O18-H···N23 2.27 Å	2.87
4	C1-C2-C3-C4 -175°; C2-C3-C4-C5 -46°; O11-C12-N13-N14 -11°; N13-N14-C15-C16 93°; N14-C15-C17-O18 -58°	3.65
5	C1-C2-C3-C4 -61°; C2-C3-C4-C5 71°; O11-C12-N13-N14 -117°; N13-N14-C15-C16 120°; N14-C15-C17-O18 179°	4.09

CC(C)(C)c1cccc(C(N)=O)c1

conformer	shape	ΔE (kcal/mol)
1	C1-C2-C5-C6 0°; C8-C9-C10-N11 21°; C9-C10-N11-H26 22°	0.00
2	C1-C2-C5-C6 60°; C8-C9-C10-N11 20°; C9-C10-N11-H26 22°	0.03
3	C1-C2-C5-C6 118°; C8-C9-C10-N11 160°; C9-C10-N11-H26 -171°	0.32

C#CCCC(=C=O)C(C)=O

conformer	shape	ΔE (kcal/mol)
1	C2-C3-C4-C5 -63°; C3-C4-C5-C6 98°; C4-C5-C8-C9 179°	0.00
2	C2-C3-C4-C5 179°; C3-C4-C5-C6 106°; C4-C5-C8-C9 179°	1.18
3	C2-C3-C4-C5 -180°; C3-C4-C5-C6 -1°; C4-C5-C8-C9 -180°	2.44
4	C2-C3-C4-C5 57°; C3-C4-C5-C6 73°; C4-C5-C8-C9 176°	2.48
5	C2-C3-C4-C5 63°; C3-C4-C5-C6 -89°; C4-C5-C8-C9 4°	3.49

OCCCN[C@@H]1CCNC1

conformer	shape	ΔE (kcal/mol)
1	H11-O1-C2-C3 -44°; O1-C2-C3-C4 67°; C2-C3-C4-N5 -64°; C3-C4-N5-C6 175°; C4-N5-C6-C7 -79°; hydrogen bond O1-H···N5 1.97 Å	0.00
2	H11-O1-C2-C3 45°; O1-C2-C3-C4 -68°; C2-C3-C4-N5 63°; C3-C4-N5-C6 -174°; C4-N5-C6-C7 -61°; hydrogen bond O1-H···N5 1.99 Å	1.08
3	H11-O1-C2-C3 175°; O1-C2-C3-C4 -64°; C2-C3-C4-N5 -66°; C3-C4-N5-C6 174°; C4-N5-C6-C7 -82°	3.06
4	H11-O1-C2-C3 171°; O1-C2-C3-C4 -67°; C2-C3-C4-N5 -68°; C3-C4-N5-C6 172°; C4-N5-C6-C7 178°	3.95
5	H11-O1-C2-C3 -178°; O1-C2-C3-C4 -62°; C2-C3-C4-N5 -180°; C3-C4-N5-C6 177°; C4-N5-C6-C7 -175°	3.96

O=C1O[C@@H](O)C[C@@H]1C(F)(F)F

conformer	shape	ΔE (kcal/mol)
1	O3-C4-O5-H13 -60°; C6-C7-C8-F9 -63°	0.00
2	O3-C4-O5-H13 -70°; C6-C7-C8-F9 63°	1.42
3	O3-C4-O5-H13 64°; C6-C7-C8-F9 63°	2.84
4	O3-C4-O5-H13 66°; C6-C7-C8-F9 57°	3.31

O=C1O[C@@H](O)C[C@H]1C(F)(F)F

conformer	shape	ΔE (kcal/mol)
1	O3-C4-O5-H13 68°; C6-C7-C8-F9 178°	0.00
2	O3-C4-O5-H13 -61°; C6-C7-C8-F9 62°	0.06
3	O3-C4-O5-H13 -69°; C6-C7-C8-F9 -176°	0.14
4	O3-C4-O5-H13 65°; C6-C7-C8-F9 -56°	0.95